Calculated reaction energies (isolated molecules, 298.15 K, machine-learned potential, ±0.02 eV)

reaction	type	heat of reaction (eV)	ΔG (eV)
FCOCF + ClCl ⇌ FCOC(F)Cl + Cl	chlorination of a saturated carbon	-1.252	-1.240